**Heats of reaction, computed (isolated molecules, 298.15 K, machine-learned potential, ±3 kJ/mol)**

| reaction | type | heat of reaction (kJ/mol) | ΔG (kJ/mol) |
| --- | --- | --- | --- |
| O=C(O)Cc1ccnc(C(F)(F)F)n1 + methylamine (CN) -> CNC(=O)Cc1ccnc(C(F)(F)F)n1 + water (O) | condensation of the acid with methylamine | -40.0 | -37.1 |
| CC(=O)NC1CNc2cc3ccccc3cc21 + chlorine (ClCl) -> O=C(CCl)NC1CNc2cc3ccccc3cc21 + hydrogen chloride (Cl) | chlorination of a saturated carbon | -112.2 | -105.5 |
| CC(=O)NC1CNc2cc3ccccc3cc21 + water (O) -> acetic acid (CC(=O)O) + NC1CNc2cc3ccccc3cc21 | hydrolysis of the C(=O)-N bond | 24.9 | 20.0 |
| C=COC(Br)C=CCCl + hydrogen chloride (Cl) -> C=COC(Br)C(Cl)CCCl | addition of hydrogen chloride to the C=C bond | -65.7 | -17.6 |
| C=COC(Br)C=CCCl + bromine (BrBr) -> ClCC=CC(Br)OC(Br)CBr | addition of bromine to the C=C bond | -114.3 | -64.5 |
| COc1cccnc1Br + chlorine (ClCl) -> COc1c(Cl)ccnc1Br + hydrogen chloride (Cl) | chlorination of the aromatic ring | -108.5 | -107.7 |
| COc1cccnc1Br + nitric acid (O[N+](=O)[O-]) -> COc1cc([N+](=O)[O-])cnc1Br + water (O) | nitration of the aromatic ring with nitric acid | -117.2 | -111.5 |